## Calculated conformers (isolated molecules, atoms numbered as in the SMILES, hydrogens last, ±0.1 kcal/mol)

### FC(F)c1ncc2c(n1)C[C@H]1[C@@H](CCC[C@@H]1F)C2

conformer,shape,energy above the lowest (kcal/mol)
1,F1-C2-C4-N5 -61°; C10 on C11 equatorial; C18 on C12 equatorial; F17 on C16 equatorial,0.00
2,F1-C2-C4-N5 -119°; C10 on C11 equatorial; C18 on C12 equatorial; F17 on C16 equatorial,0.00
3,F1-C2-C4-N5 -120°,5.42
4,F1-C2-C4-N5 -61°,7.05

### CC(=O)c1cc(O[C@H]2C[C@H](/C=N/O)N[C@@H]2CN)c([N+](=O)[O-])cn1

conformer,shape,energy above the lowest (kcal/mol)
1,C1-C2-C4-C5 -170°; C5-C6-O7-C8 -6°; C6-O7-C8-C9 177°; C9-C10-C11-N12 122°; C11-N12-O13-H33 -179°,0.00
2,C1-C2-C4-C5 179°; C5-C6-O7-C8 -1°; C6-O7-C8-C9 79°; C9-C10-C11-N12 125°; C11-N12-O13-H33 -180°,0.64
3,C1-C2-C4-C5 -174°; C5-C6-O7-C8 -1°; C6-O7-C8-C9 82°; C9-C10-C11-N12 2°; C11-N12-O13-H33 178°; hydrogen bond O13-H···O3 2.21 Å,2.26
4,C1-C2-C4-C5 -179°; C5-C6-O7-C8 -2°; C6-O7-C8-C9 74°; C9-C10-C11-N12 121°; C11-N12-O13-H33 -180°,2.36
5,C1-C2-C4-C5 -178°; C5-C6-O7-C8 -41°; C6-O7-C8-C9 139°; C9-C10-C11-N12 122°; C11-N12-O13-H33 -179°,4.76